Calculated geometry (gas phase, Å, at the energy minimum)

N=C(CCl)OCC(=O)O, C4H6ClNO3

Rotational constants (GHz): 3.814, 0.605, 0.591

15
N=C(CCl)OCC(=O)O
C 1.49 -0.08 1.24
H -0.25 0.04 2.45
C 0.05 0.33 1.45
H 3.20 0.36 1.83
H -0.03 1.41 1.34
H -1.10 -1.83 -1.56
N -0.05 1.10 -1.06
H -0.13 1.26 -2.06
O 1.86 -0.97 0.53
H -2.56 -0.92 -1.16
C -0.73 0.09 -0.73
Cl -1.69 -0.30 -3.25
C -1.56 -0.84 -1.57
O 2.31 0.68 1.99
O -0.80 -0.34 0.55

CCO[C@H]1CCS[C@H](N)C1, C7H15NOS

Rotational constants (GHz): 1.670, 0.772, 0.638

25
CCO[C@H]1CCS[C@H](N)C1
H 1.56 -0.57 -0.49
H 1.06 3.29 0.19
C 1.16 -0.09 -1.38
H -0.74 0.38 -2.24
H -2.06 0.36 -0.16
H -0.85 -2.92 2.84
N 1.67 -0.78 -2.54
C 0.85 2.23 0.11
H 1.37 -0.31 -3.39
H -2.01 -1.52 1.11
C -0.97 0.49 -0.11
H -0.65 -1.19 -1.45
C -0.64 1.97 0.01
C -0.92 -1.46 1.26
S 1.74 1.65 -1.35
H -0.45 -2.12 0.52
H -1.14 2.35 0.91
H -1.05 2.49 -0.85
H 0.53 -1.81 2.79
H 1.26 1.74 1.00
C -0.54 -1.89 2.66
O -0.50 -0.13 1.08
C -0.35 -0.14 -1.36
H -1.03 -1.24 3.39
H 2.68 -0.77 -2.54

CCO[C@H]1CCS[C@@H](N)C1, C7H15NOS

Rotational constants (GHz): 1.884, 0.756, 0.681

25
CCO[C@H]1CCS[C@@H](N)C1
H 1.82 -1.51 -1.45
C 1.75 0.63 -1.42
C -0.97 0.43 -1.87
C -0.90 -0.94 -1.21
C 0.20 -1.02 -0.16
H -0.57 -1.50 2.31
H -1.14 1.20 -1.12
H 2.31 -0.78 0.08
H -0.18 0.75 3.36
H -1.86 -1.17 -0.74
H -1.78 0.48 -2.59
H -1.81 0.15 3.69
C -1.14 0.50 2.91
H -1.92 -0.82 1.40
O -0.04 -0.10 0.90
H 0.97 1.62 0.17
H -1.56 1.40 2.46
N 1.76 1.70 -0.46
S 0.54 0.80 -2.80
H 0.22 -2.03 0.25
C -0.96 -0.58 1.87
H 1.72 2.60 -0.92
H 2.70 0.63 -1.95
H -0.73 -1.70 -1.97
C 1.59 -0.73 -0.73

CC(=O)N[C@]1(S(N)(=O)=O)CSC[C@@](C)(C(C)C)C1, C11H22N2O3S2

Rotational constants (GHz): 0.467, 0.277, 0.269

40
CC(=O)N[C@]1(S(N)(=O)=O)CSC[C@@](C)(C(C)C)C1
H 2.23 1.30 0.84
H -1.44 2.15 -1.15
C -2.97 -0.52 -0.60
C 1.22 2.41 2.84
N 1.60 0.64 1.25
C 0.92 1.02 2.35
H -3.31 0.48 -0.33
H 3.45 -0.47 -0.25
H 0.31 3.01 2.73
C 1.42 -0.59 0.50
C 2.44 -0.58 -0.65
O 0.09 0.31 2.92
H 0.35 -1.59 3.01
H 0.00 -2.96 2.08
O 3.04 -1.59 2.31
H 2.38 -1.53 -1.18
N 0.72 -2.41 2.54
H 1.46 2.36 3.90
C -0.00 -0.81 -0.02
C 0.46 0.29 -2.24
C -2.39 0.25 -2.89
S 1.93 -2.04 1.53
H -2.60 1.30 -2.70
H -3.32 -0.22 -3.20
H -1.31 1.48 0.48
H -2.67 -1.04 0.31
H -3.82 -1.05 -1.02
H 0.13 1.06 -2.95
O 2.05 -3.14 0.63
S 2.13 0.78 -1.78
C -1.85 -0.45 -1.64
H -1.60 -1.48 -1.93
H -0.02 -1.82 -0.44
H 2.03 2.89 2.31
C -0.81 1.56 -0.48
H 0.52 -0.65 -2.79
H -0.67 -0.80 0.84
H 0.12 2.11 -0.34
C -0.54 0.17 -1.08
H -1.70 0.18 -3.73

CN[C@]1(Cn2ccnn2)c2nncnc2C[C@@H]1O, C10H13N7O

Rotational constants (GHz): 0.960, 0.294, 0.258

31
CN[C@]1(Cn2ccnn2)c2nncnc2C[C@@H]1O
H 1.40 -1.58 -3.00
N 2.60 2.63 -1.09
C 0.38 -1.33 -1.07
H -1.72 1.57 1.18
N -1.15 0.49 -0.59
O -0.74 -2.16 -1.16
C 1.52 0.41 -2.16
C -1.59 1.69 0.10
H -1.17 0.48 3.51
H -0.90 -2.53 -0.28
N -0.93 -2.14 1.65
H 1.22 -1.87 -0.60
H 3.57 2.76 -2.88
H 1.39 -0.67 1.42
C -1.29 -0.49 3.07
C -2.09 -1.57 3.38
N -1.84 -2.55 2.48
N -0.59 -0.88 1.99
C 0.44 -0.16 1.27
C 0.80 -0.86 -2.46
H -0.10 -0.64 -3.05
N 2.38 1.06 -2.91
H -0.86 2.49 -0.05
C 1.19 0.87 -0.87
C 0.15 -0.02 -0.24
H 0.51 0.83 1.72
N 1.73 1.94 -0.33
H -1.83 -0.25 -0.56
H -2.54 2.01 -0.32
C 2.87 2.17 -2.31
H -2.81 -1.69 4.16

CS(=O)(=O)[C@H]1CC[C@H](CCO)C[C@H](Br)[C@@H]1B(O)O, C10H20BBrO5S

Rotational constants (GHz): 0.356, 0.222, 0.159

38
CS(=O)(=O)[C@H]1CC[C@H](CCO)C[C@H](Br)[C@@H]1B(O)O
Br 2.15 1.86 2.25
H -0.54 -1.57 -1.17
C -0.83 0.55 -1.33
H -1.32 -0.58 3.73
H -0.71 2.66 3.48
H 0.13 -0.86 -2.63
C 3.59 -2.06 -1.00
H -4.11 -0.50 0.14
C 1.04 1.10 0.81
O -3.24 1.71 1.55
O -0.92 1.75 3.69
H -1.57 -0.35 0.48
H 3.97 -3.07 -1.14
S -2.90 1.52 0.17
H 4.13 -1.49 -2.78
H 2.01 0.06 -1.45
C 2.08 -2.06 -1.18
C -4.08 0.38 -0.50
H 1.35 1.71 -0.04
H 1.64 -2.81 -0.51
H -0.29 1.45 -1.60
H -0.58 2.44 1.03
O 4.24 -1.16 -1.89
O -1.08 -0.41 2.82
H 0.77 -1.02 1.12
C -0.43 1.36 1.14
H -5.03 0.90 -0.48
C 0.02 -0.70 -1.55
H 2.44 -0.51 0.94
C 1.41 -0.70 -0.93
H -1.68 0.50 -2.01
C -1.34 0.65 0.11
H -3.81 0.12 -1.52
H 3.87 -1.73 -0.01
C 1.43 -0.35 0.56
B -0.84 0.92 2.62
H 1.85 -2.39 -2.20
O -2.84 2.66 -0.71